**Conformers, calculated (isolated molecules, atoms numbered as in the SMILES, hydrogens last, ±0.004 eV)**

C/N=C(/CO)CC=O:

| conformer | shape | energy above the lowest (eV) |
| --- | --- | --- |
| 1 | N2-C3-C4-O5 1°; C3-C4-O5-H14 -2°; N2-C3-C6-C7 70°; C3-C6-C7-O8 -4°; hydrogen bond O5-H···N2 1.98 Å | 0.000 |
| 2 | N2-C3-C4-O5 1°; C3-C4-O5-H14 -1°; N2-C3-C6-C7 -75°; C3-C6-C7-O8 121°; hydrogen bond O5-H···N2 1.99 Å | 0.003 |
| 3 | N2-C3-C4-O5 -138°; C3-C4-O5-H14 55°; N2-C3-C6-C7 88°; C3-C6-C7-O8 11° | 0.087 |
| 4 | N2-C3-C4-O5 122°; C3-C4-O5-H14 -70°; N2-C3-C6-C7 83°; C3-C6-C7-O8 -120° | 0.155 |

C=CN1CCC[C@@H]2C[C@@H](Sc3cnccn3)N(C)C[C@@H]21:

| conformer | shape | energy above the lowest (eV) |
| --- | --- | --- |
| 1 | C1-C2-N3-C4 -6°; C8-C9-S10-C11 -82°; C9-S10-C11-C12 -180°; C6 on C7 axial; S10 on C9 equatorial; C18 on N17 equatorial; N3 on C20 equatorial | 0.000 |
| 2 | C1-C2-N3-C4 156°; C8-C9-S10-C11 -82°; C9-S10-C11-C12 -179°; C6 on C7 axial; S10 on C9 equatorial; C18 on N17 equatorial; N3 on C20 equatorial | 0.013 |
| 3 | C1-C2-N3-C4 3°; C8-C9-S10-C11 -139°; C9-S10-C11-C12 -173°; C6 on C7 equatorial; S10 on C9 axial; C18 on N17 equatorial; N3 on C20 axial | 0.037 |
| 4 | C1-C2-N3-C4 156°; C8-C9-S10-C11 60°; C9-S10-C11-C12 29°; C6 on C7 axial; S10 on C9 equatorial; C18 on N17 equatorial; N3 on C20 equatorial | 0.060 |
| 5 | C1-C2-N3-C4 3°; C8-C9-S10-C11 -85°; C9-S10-C11-C12 -176°; C6 on C7 equatorial; S10 on C9 axial; C18 on N17 equatorial; N3 on C20 axial | 0.079 |

C=CN1CCC[C@@H]2C[C@@H](Sc3cnccn3)N(C)C[C@H]21:

| conformer | shape | energy above the lowest (eV) |
| --- | --- | --- |
| 1 | C1-C2-N3-C4 -3°; C8-C9-S10-C11 -86°; C9-S10-C11-C12 -173°; C6 on C7 equatorial; S10 on C9 axial; C18 on N17 equatorial; N3 on C20 equatorial | 0.000 |
| 2 | C1-C2-N3-C4 125°; C8-C9-S10-C11 -84°; C9-S10-C11-C12 -176°; C6 on C7 equatorial; S10 on C9 axial; C18 on N17 equatorial; N3 on C20 equatorial | 0.080 |
| 3 | C1-C2-N3-C4 -15°; C8-C9-S10-C11 -84°; C9-S10-C11-C12 -176°; C6 on C7 equatorial; S10 on C9 axial; C18 on N17 equatorial; N3 on C20 equatorial | 0.197 |
| 4 | C1-C2-N3-C4 3°; C8-C9-S10-C11 -86°; C9-S10-C11-C12 -175°; C6 on C7 equatorial; S10 on C9 axial; C18 on N17 equatorial; N3 on C20 equatorial | 0.241 |
| 5 | C1-C2-N3-C4 156°; C8-C9-S10-C11 -145°; C9-S10-C11-C12 55°; C6 on C7 equatorial; S10 on C9 axial; C18 on N17 equatorial; N3 on C20 equatorial | 0.244 |

C=CN1CCC[C@@H]2C[C@H](Sc3cnccn3)N(C)C[C@H]21:

| conformer | shape | energy above the lowest (eV) |
| --- | --- | --- |
| 1 | C1-C2-N3-C4 156°; C8-C9-S10-C11 142°; C9-S10-C11-C12 173°; C6 on C7 equatorial; S10 on C9 equatorial; C18 on N17 equatorial; N3 on C20 equatorial | 0.000 |
| 2 | C1-C2-N3-C4 157°; C8-C9-S10-C11 82°; C9-S10-C11-C12 179°; C6 on C7 equatorial; S10 on C9 equatorial; C18 on N17 equatorial; N3 on C20 equatorial | 0.005 |
| 3 | C1-C2-N3-C4 18°; C8-C9-S10-C11 77°; C9-S10-C11-C12 178° | 0.037 |
| 4 | C1-C2-N3-C4 153°; C8-C9-S10-C11 -59°; C9-S10-C11-C12 -28°; C6 on C7 equatorial; S10 on C9 equatorial; C18 on N17 equatorial; N3 on C20 equatorial | 0.046 |